Molecules relaxed and distorted, calculated positions (Å). Atoms in the order of the SMILES, hydrogens last

## COC(=O)C(=O)CP(C)C

Relaxed:
atom x y z
C1 2.324 -1.969 -1.561
O2 1.364 -1.744 -0.520
C3 0.226 -1.204 -0.934
O4 -0.027 -0.906 -2.074
C5 -0.769 -1.003 0.221
O6 -0.605 -1.579 1.271
C7 -1.873 -0.044 -0.056
P8 -1.442 1.696 0.476
C9 -1.099 1.417 2.254
C10 0.284 1.861 -0.138
H11 1.926 -2.671 -2.290
H12 2.565 -1.034 -2.059
H13 3.196 -2.380 -1.066
H14 -2.108 -0.014 -1.116
H15 -2.754 -0.327 0.519
H16 -2.031 1.202 2.776
H17 -0.400 0.598 2.429
H18 -0.685 2.337 2.666
H19 0.969 1.128 0.292
H20 0.636 2.856 0.134
H21 0.302 1.782 -1.225

415.8 kJ/mol higher:
atom x y z
C1 2.341 -1.968 -1.593
O2 1.268 -1.747 -0.444
C3 0.250 -1.237 -0.899
O4 0.021 -0.969 -2.085
C5 -0.802 -1.042 0.194
O6 -0.655 -1.484 1.236
C7 -1.926 0.001 -0.120
P8 -1.491 1.674 0.524
C9 -1.060 1.486 2.326
C10 0.287 1.824 -0.055
H11 2.023 -2.607 -2.286
H12 2.445 -1.148 -1.976
H13 3.260 -2.392 -0.899
H14 -2.147 -0.039 -1.076
H15 -2.835 -0.257 0.480
H16 -2.025 1.183 2.793
H17 -0.398 0.562 2.538
H18 -0.741 2.236 2.575
H19 1.124 1.168 0.369
H20 0.691 2.771 0.140
H21 0.387 1.863 -1.175

## O=C(B(O)O)C(=O)C(F)(F)F

Relaxed:
atom x y z
O1 1.693 -0.116 0.096
C2 0.496 -0.002 0.296
B3 -0.147 -0.576 1.657
O4 -1.484 -0.665 1.770
O5 0.707 -1.001 2.611
C6 -0.339 0.754 -0.735
O7 -1.199 1.522 -0.399
C8 0.022 0.561 -2.225
F9 -0.961 0.983 -3.001
F10 0.232 -0.733 -2.472
F11 1.125 1.235 -2.531
H12 -1.768 -1.058 2.600
H13 1.623 -0.902 2.330

567.2 kJ/mol higher:
atom x y z
O1 1.596 0.010 0.140
C2 0.467 -0.019 0.197
B3 0.006 -0.417 1.671
O4 -1.429 -0.632 1.564
O5 0.661 -0.960 2.658
C6 -0.319 0.766 -0.645
O7 -1.257 1.540 -0.436
C8 0.173 0.686 -2.399
F9 -0.969 1.003 -2.975
F10 0.452 -0.801 -2.585
F11 1.099 1.291 -2.454
H12 -1.872 -0.919 2.559
H13 1.735 -0.992 2.180